Computed acidities of Nc1ccc2cccc(C(F)(F)F)c2c1 (isolated molecules, 298.15 K, ±3 kJ/mol)

{"ion_formed": "[NH-]c1ccc2cccc(C(F)(F)F)c2c1", "atom": "N", "deprotonation_enthalpy_kj_per_mol": 1478}